Effects of one substituent, calculated (gas phase, 298.15 K, ±0.5 kcal/mol):

Deprotonation enthalpy:

substituent,molecule,product,deprotonation enthalpy (kcal/mol)
nitro,CCC(C)(C)C[N+](=O)[O-],CCC(C)(C)[CH-][N+](=O)[O-],354.9
formyl,CCC(C)(C)CC=O,CCC(C)(C)[CH-]C=O,360.6
acetyl,CCC(C)(C)CC(C)=O,CCC(C)(C)[CH-]C(C)=O,362.9
methylsulfonyl,CCC(C)(C)CS(C)(=O)=O,CCC(C)(C)[CH-]S(C)(=O)=O,365.9
carboxy,CCC(C)(C)CC(=O)O,CCC(C)(C)[CH-]C(=O)O,367.0
methoxycarbonyl,CCC(C)(C)CC(=O)OC,CCC(C)(C)[CH-]C(=O)OC,368.9
carbamoyl,CCC(C)(C)CC(N)=O,CCC(C)(C)[CH-]C(N)=O,371.6
cyano,CCC(C)(C)CC#N,CCC(C)(C)[CH-]C#N,373.1

Hydration of the carbonyl group with O:

substituent,molecule,product,reaction enthalpy (kcal/mol)
carboxymethyl,COC(=O)CC(=O)CC(=O)O,COC(=O)CC(O)(O)CC(=O)O,-11.3
H,COC(=O)CC=O,COC(=O)CC(O)O,-11.2
chloromethyl,COC(=O)CC(=O)CCl,COC(=O)CC(O)(O)CCl,-10.4
cyanomethyl,COC(=O)CC(=O)CC#N,COC(=O)CC(O)(O)CC#N,-10.3
benzyl,COC(=O)CC(=O)Cc1ccccc1,COC(=O)CC(O)(O)Cc1ccccc1,-9.7
methyl,COC(=O)CC(C)=O,COC(=O)CC(C)(O)O,-9.6
phenyl,COC(=O)CC(=O)c1ccccc1,COC(=O)CC(O)(O)c1ccccc1,-7.4

Proton affinity:

substituent,molecule,product,proton affinity (kcal/mol)
methoxycarbonyl,COC(=O)C(O)C(=O)OCSC,COC(=O)C(O)C(=O)[OH+]CSC,183.6
H,CSCOC(=O)CO,CSC[OH+]C(=O)CO,183.8
methoxy,COC(O)C(=O)OCSC,COC(O)C(=O)[OH+]CSC,184.2
methylthio,CSCOC(=O)C(O)SC,CSC[OH+]C(=O)C(O)SC,185.6
vinyl,C=CC(O)C(=O)OCSC,C=CC(O)C(=O)[OH+]CSC,186.2
methyl,CSCOC(=O)C(C)O,CSC[OH+]C(=O)C(C)O,186.6
ethyl,CCC(O)C(=O)OCSC,CCC(O)C(=O)[OH+]CSC,187.5
phenyl,CSCOC(=O)C(O)c1ccccc1,CSC[OH+]C(=O)C(O)c1ccccc1,187.6
isopropyl,CSCOC(=O)C(O)C(C)C,CSC[OH+]C(=O)C(O)C(C)C,188.6
tert-butyl,CSCOC(=O)C(O)C(C)(C)C,CSC[OH+]C(=O)C(O)C(C)(C)C,190.4
hydroxymethyl,CSCOC(=O)C(O)CO,CSC[OH+]C(=O)C(O)CO,190.6
benzyl,CSCOC(=O)C(O)Cc1ccccc1,CSC[OH+]C(=O)C(O)Cc1ccccc1,191.8